Calculated isomers of C8H9NOS (gas phase, 298.15 K, ±0.02 eV):

| isomer | ΔH relative to the lowest isomer listed (eV) |
| --- | --- |
| CSc1ccc(C(C)=O)nc1 | 0.000 |
| CSc1cncc(C(C)=O)c1 | 0.087 |